**Conformers (calculated, isolated molecules, atoms numbered as in the SMILES, hydrogens last, machine-learned potential, ±0.4 kJ/mol)**

**N#COC(=O)n1nc(F)nc1C#N**

| conformer | shape | ΔE (kJ/mol) |
| --- | --- | --- |
| 1 | C2-O3-C4-O5 0°; O3-C4-N6-N7 0° | 0.0 |
| 2 | C2-O3-C4-O5 -1°; O3-C4-N6-N7 180° | 5.7 |

**N#CO[C@@H](F)[C@@H](Br)[C@H]1N[C@@H]1COc1ccnc2cnc(CN)nc12**

| conformer | shape | ΔE (kJ/mol) |
| --- | --- | --- |
| 1 | C2-O3-C4-F5 67°; O3-C4-C6-Br7 63°; C4-C6-C8-N9 -154°; N9-C10-C11-O12 -150°; C10-C11-O12-C13 165° | 0.0 |
| 2 | C2-O3-C4-F5 -73°; O3-C4-C6-Br7 61°; C4-C6-C8-N9 92°; N9-C10-C11-O12 -40°; C10-C11-O12-C13 177° | 1.2 |
| 3 | C2-O3-C4-F5 75°; O3-C4-C6-Br7 60°; C4-C6-C8-N9 -37°; N9-C10-C11-O12 -36°; C10-C11-O12-C13 126°; hydrogen bond N9-H···N23 2.19 Å | 4.0 |
| 4 | C2-O3-C4-F5 75°; O3-C4-C6-Br7 69°; C4-C6-C8-N9 92°; N9-C10-C11-O12 -172°; C10-C11-O12-C13 59° | 5.4 |

**N#CO[C@@H](F)[C@@H](Br)[C@H]1N[C@H]1COc1ccnc2cnc(CN)nc12**

| conformer | shape | ΔE (kJ/mol) |
| --- | --- | --- |
| 1 | C2-O3-C4-F5 82°; O3-C4-C6-Br7 174°; C4-C6-C8-N9 95°; N9-C10-C11-O12 34°; C10-C11-O12-C13 166° | 0.0 |
| 2 | C2-O3-C4-F5 -68°; O3-C4-C6-Br7 59°; C4-C6-C8-N9 92°; N9-C10-C11-O12 25°; C10-C11-O12-C13 153° | 10.2 |
| 3 | C2-O3-C4-F5 70°; O3-C4-C6-Br7 76°; C4-C6-C8-N9 -150°; N9-C10-C11-O12 131°; C10-C11-O12-C13 72° | 12.8 |
| 4 | C2-O3-C4-F5 -70°; O3-C4-C6-Br7 62°; C4-C6-C8-N9 86°; N9-C10-C11-O12 49°; C10-C11-O12-C13 -135° | 13.3 |

**N#CO[C@@H](F)[C@H](Br)[C@@H]1N[C@@H]1COc1ccnc2cnc(CN)nc12**

| conformer | shape | ΔE (kJ/mol) |
| --- | --- | --- |
| 1 | C2-O3-C4-F5 77°; O3-C4-C6-Br7 72°; C4-C6-C8-N9 -84°; N9-C10-C11-O12 80°; C10-C11-O12-C13 -64° | 0.0 |
| 2 | C2-O3-C4-F5 75°; O3-C4-C6-Br7 -178°; C4-C6-C8-N9 -94°; N9-C10-C11-O12 -40°; C10-C11-O12-C13 -174° | 7.9 |
| 3 | C2-O3-C4-F5 72°; O3-C4-C6-Br7 -60°; C4-C6-C8-N9 -71°; N9-C10-C11-O12 -148°; C10-C11-O12-C13 -171° | 14.3 |
| 4 | C2-O3-C4-F5 90°; O3-C4-C6-Br7 176°; C4-C6-C8-N9 134°; N9-C10-C11-O12 -150°; C10-C11-O12-C13 -157° | 17.5 |

**N#CO[C@@H](F)[C@@H]1C[N@@]1CC(N)=O**

| conformer | shape | ΔE (kJ/mol) |
| --- | --- | --- |
| 1 | C2-O3-C4-F5 -48°; O3-C4-C6-C7 37°; C7-N8-C9-C10 162°; N8-C9-C10-N11 26°; C9-C10-N11-H19 -2°; hydrogen bond N11-H···N1 2.25 Å | 0.0 |
| 2 | C2-O3-C4-F5 140°; O3-C4-C6-C7 150°; C7-N8-C9-C10 161°; N8-C9-C10-N11 26°; C9-C10-N11-H19 -180° | 3.1 |
| 3 | C2-O3-C4-F5 -85°; O3-C4-C6-C7 138°; C7-N8-C9-C10 -97°; N8-C9-C10-N11 -18°; C9-C10-N11-H19 -4° | 4.1 |
| 4 | C2-O3-C4-F5 75°; O3-C4-C6-C7 155°; C7-N8-C9-C10 -94°; N8-C9-C10-N11 -17°; C9-C10-N11-H19 -175° | 4.6 |
| 5 | C2-O3-C4-F5 72°; O3-C4-C6-C7 -97°; C7-N8-C9-C10 -94°; N8-C9-C10-N11 -16°; C9-C10-N11-H19 -176° | 7.5 |

**N#CO[C@@H](F)[C@@H]1C[N@]1CC(N)=O**

| conformer | shape | ΔE (kJ/mol) |
| --- | --- | --- |
| 1 | C2-O3-C4-F5 -68°; O3-C4-C6-C7 -93°; C7-N8-C9-C10 -147°; N8-C9-C10-N11 -141°; C9-C10-N11-H19 11° | 0.0 |
| 2 | C2-O3-C4-F5 -70°; O3-C4-C6-C7 146°; C7-N8-C9-C10 102°; N8-C9-C10-N11 17°; C9-C10-N11-H19 176° | 0.2 |
| 3 | C2-O3-C4-F5 71°; O3-C4-C6-C7 152°; C7-N8-C9-C10 102°; N8-C9-C10-N11 17°; C9-C10-N11-H19 176° | 0.3 |
| 4 | C2-O3-C4-F5 -71°; O3-C4-C6-C7 -102°; C7-N8-C9-C10 105°; N8-C9-C10-N11 11°; C9-C10-N11-H19 3° | 1.7 |
| 5 | C2-O3-C4-F5 71°; O3-C4-C6-C7 -112°; C7-N8-C9-C10 -158°; N8-C9-C10-N11 -13°; C9-C10-N11-H19 -171° | 2.8 |